Conformers, computed (gas phase, atoms numbered as in the SMILES, hydrogens last, from a machine-learned potential, ±0.1 kcal/mol):

COC(=O)[C@@H]1CC(=O)N(C(N)=O)C1:

conformer: shape, energy above the lowest (kcal/mol)
1: C1-O2-C3-O4 1°; O2-C3-C5-C6 -169°; C7-N9-C10-N11 7°; N9-C10-N11-H20 -5°; hydrogen bond N11-H···O8 1.92 Å, 0.00
2: C1-O2-C3-O4 2°; O2-C3-C5-C6 -172°; C7-N9-C10-N11 -6°; N9-C10-N11-H20 178°; hydrogen bond N11-H···O8 1.91 Å, 0.20
3: C1-O2-C3-O4 -1°; O2-C3-C5-C6 -71°; C7-N9-C10-N11 -8°; N9-C10-N11-H20 4°; hydrogen bond N11-H···O8 1.92 Å, 0.77

N#CC(O)(O)CC(F)F:

1: C2-C3-O4-H10 -64°; C2-C3-O5-H11 -166°; C2-C3-C6-C7 -171°; C3-C6-C7-F8 -60°, 0.00
2: C2-C3-O4-H10 -159°; C2-C3-O5-H11 -62°; C2-C3-C6-C7 69°; C3-C6-C7-F8 -167°, 1.86
3: C2-C3-O4-H10 179°; C2-C3-O5-H11 56°; C2-C3-C6-C7 68°; C3-C6-C7-F8 -68°, 2.61
4: C2-C3-O4-H10 -170°; C2-C3-O5-H11 -64°; C2-C3-C6-C7 -177°; C3-C6-C7-F8 73°, 2.94
5: C2-C3-O4-H10 171°; C2-C3-O5-H11 -52°; C2-C3-C6-C7 66°; C3-C6-C7-F8 -72°, 3.01

14
N#CC(O)(O)CC(F)F conformer 1, 0.00 kcal/mol
N 2.3923 -2.1089 0.8019
C 1.4156 -1.5174 0.6269
C 0.1875 -0.7024 0.4265
O -0.1855 -0.0909 1.6316
O -0.7779 -1.5964 -0.0284
C 0.4889 0.4297 -0.5534
C -0.6424 1.4202 -0.6488
F -1.7833 0.7865 -1.0759
F -0.3421 2.3517 -1.5811
H -0.4181 -0.7861 2.2547
H -1.5116 -1.0810 -0.3813
H 1.3754 0.9651 -0.2191
H 0.6803 0.0101 -1.5391
H -0.8791 1.9197 0.2854

14
N#CC(O)(O)CC(F)F conformer 2, 1.86 kcal/mol
N 2.6564 -0.9888 0.5017
C 1.5555 -0.9330 0.1557
C 0.1187 -0.8441 -0.2289
O 0.1294 -0.5885 -1.5999
O -0.5388 -2.0345 0.0853
C -0.5758 0.2340 0.5943
C -0.1315 1.6330 0.2524
F -0.5689 2.4846 1.2107
F -0.7097 2.0256 -0.9178
H -0.7150 -0.2005 -1.8484
H -0.1321 -2.7424 -0.4242
H -0.3852 0.0474 1.6486
H -1.6491 0.1541 0.4208
H 0.9460 1.7532 0.1499

14
N#CC(O)(O)CC(F)F conformer 3, 2.61 kcal/mol
N 0.1739 2.8640 -0.3693
C -0.0164 1.7362 -0.5288
C -0.3196 0.2967 -0.7394
O -0.1686 0.1078 -2.1174
O -1.6201 0.0053 -0.3127
C 0.6095 -0.6167 0.0492
C 0.4223 -0.5595 1.5453
F 0.8079 0.6492 2.0209
F 1.2291 -1.4932 2.1139
H -0.3350 -0.8222 -2.2993
H -2.2275 0.5923 -0.7736
H 0.3993 -1.6384 -0.2692
H 1.6441 -0.3785 -0.1880
H -0.5989 -0.7432 1.8683

14
N#CC(O)(O)CC(F)F conformer 4, 2.94 kcal/mol
N -1.6972 0.2469 2.7932
C -0.9946 0.3592 1.8828
C -0.0700 0.4363 0.7157
O -0.1924 1.7436 0.2453
O 1.2325 0.1345 1.1120
C -0.5016 -0.6235 -0.3010
C 0.3737 -0.7486 -1.5278
F 1.5540 -1.3355 -1.2501
F 0.6573 0.4869 -2.0546
H 0.2727 1.7874 -0.5969
H 1.5142 0.8152 1.7311
H -1.5133 -0.3812 -0.6224
H -0.5218 -1.5969 0.1859
H -0.1135 -1.3243 -2.3129

O=C(Cc1ccc(C(F)(F)F)cc1)/N=C\B(O)O:

1: O1-C2-C3-C4 99°; C2-C3-C4-C5 -80°; C6-C7-C8-F9 -32°; O1-C2-N14-C15 -75°; N14-C15-B16-O17 36°; hydrogen bond O17-H···O1 2.02 Å, 0.00
2: O1-C2-C3-C4 -103°; C2-C3-C4-C5 78°; C6-C7-C8-F9 51°; O1-C2-N14-C15 75°; N14-C15-B16-O17 -38°; hydrogen bond O17-H···O1 2.02 Å, 0.02
3: O1-C2-C3-C4 89°; C2-C3-C4-C5 108°; C6-C7-C8-F9 107°; O1-C2-N14-C15 63°; N14-C15-B16-O17 149°; hydrogen bond O18-H···O1 1.93 Å, 5.01
4: O1-C2-C3-C4 -117°; C2-C3-C4-C5 -94°; C6-C7-C8-F9 -156°; O1-C2-N14-C15 55°; N14-C15-B16-O17 -119°, 5.70

C=C[C@@H](CC)S/C=C/CC(=O)O:

1: C1-C2-C3-C4 126°; C2-C3-C4-C5 -174°; C2-C3-S6-C7 63°; C3-S6-C7-C8 145°; C7-C8-C9-C10 -126°, 0.00
2: C1-C2-C3-C4 -9°; C2-C3-C4-C5 -174°; C2-C3-S6-C7 -66°; C3-S6-C7-C8 -144°; C7-C8-C9-C10 124°, 0.02
3: C1-C2-C3-C4 125°; C2-C3-C4-C5 -64°; C2-C3-S6-C7 63°; C3-S6-C7-C8 -174°; C7-C8-C9-C10 113°, 0.40
4: C1-C2-C3-C4 122°; C2-C3-C4-C5 60°; C2-C3-S6-C7 66°; C3-S6-C7-C8 143°; C7-C8-C9-C10 131°, 0.48
5: C1-C2-C3-C4 -16°; C2-C3-C4-C5 -69°; C2-C3-S6-C7 -66°; C3-S6-C7-C8 -138°; C7-C8-C9-C10 -128°, 0.49